## Enthalpies of homolysis (computed, gas phase, 298.15 K, ±0.5 kcal/mol)

### NC(=O)C1CCN(S)C1

{"bond": "N-S", "radicals_formed": "NC(=O)C1CC[N]C1 + [SH]", "enthalpy_of_homolysis_kcal_per_mol": 60.8}
{"bond": "S-H", "radicals_formed": "NC(=O)C1CCN([S])C1 + [H]", "enthalpy_of_homolysis_kcal_per_mol": 70.5}
{"bond": "C-C", "radicals_formed": "N[C]=O + SN1C[CH]CC1", "enthalpy_of_homolysis_kcal_per_mol": 86.1}
{"bond": "C-H", "radicals_formed": "NC(=O)[C]1CCN(S)C1 + [H]", "enthalpy_of_homolysis_kcal_per_mol": 92.5}
{"bond": "C-H", "radicals_formed": "NC(=O)C1[CH]N(S)CC1 + [H]", "enthalpy_of_homolysis_kcal_per_mol": 92.8}
{"bond": "C-H", "radicals_formed": "NC(=O)C1C[CH]N(S)C1 + [H]", "enthalpy_of_homolysis_kcal_per_mol": 93.6}
{"bond": "C-H", "radicals_formed": "NC(=O)C1[CH]CN(S)C1 + [H]", "enthalpy_of_homolysis_kcal_per_mol": 97.7}
{"bond": "C-N", "radicals_formed": "[NH2] + O=[C]C1CCN(S)C1", "enthalpy_of_homolysis_kcal_per_mol": 100.3}
{"bond": "N-H", "radicals_formed": "[NH]C(=O)C1CCN(S)C1 + [H]", "enthalpy_of_homolysis_kcal_per_mol": 113.4}

### NC(=O)C1CCN([N+](=O)[O-])C1

{"bond": "N-N", "radicals_formed": "NC(=O)C1CC[N]C1 + O=[N+][O-]", "enthalpy_of_homolysis_kcal_per_mol": 45.9}
{"bond": "C-C", "radicals_formed": "N[C]=O + O=[N+]([O-])N1C[CH]CC1", "enthalpy_of_homolysis_kcal_per_mol": 84.7}
{"bond": "C-H", "radicals_formed": "NC(=O)C1[CH]N([N+](=O)[O-])CC1 + [H]", "enthalpy_of_homolysis_kcal_per_mol": 91.5}
{"bond": "C-H", "radicals_formed": "NC(=O)[C]1CCN([N+](=O)[O-])C1 + [H]", "enthalpy_of_homolysis_kcal_per_mol": 92.1}
{"bond": "C-H", "radicals_formed": "NC(=O)C1C[CH]N([N+](=O)[O-])C1 + [H]", "enthalpy_of_homolysis_kcal_per_mol": 92.4}
{"bond": "C-H", "radicals_formed": "NC(=O)C1[CH]CN([N+](=O)[O-])C1 + [H]", "enthalpy_of_homolysis_kcal_per_mol": 98.6}
{"bond": "C-N", "radicals_formed": "[NH2] + O=[C]C1CCN([N+](=O)[O-])C1", "enthalpy_of_homolysis_kcal_per_mol": 99.8}
{"bond": "N-H", "radicals_formed": "[NH]C(=O)C1CCN([N+](=O)[O-])C1 + [H]", "enthalpy_of_homolysis_kcal_per_mol": 112.9}

### NC(=O)C1CCNC1

{"bond": "C-C", "radicals_formed": "N[C]=O + [CH]1CCNC1", "enthalpy_of_homolysis_kcal_per_mol": 87.0}
{"bond": "C-H", "radicals_formed": "NC(=O)C1C[CH]NC1 + [H]", "enthalpy_of_homolysis_kcal_per_mol": 91.7}
{"bond": "C-H", "radicals_formed": "NC(=O)C1[CH]NCC1 + [H]", "enthalpy_of_homolysis_kcal_per_mol": 92.1}
{"bond": "C-H", "radicals_formed": "NC(=O)[C]1CCNC1 + [H]", "enthalpy_of_homolysis_kcal_per_mol": 92.8}
{"bond": "N-H", "radicals_formed": "NC(=O)C1CC[N]C1 + [H]", "enthalpy_of_homolysis_kcal_per_mol": 93.8}
{"bond": "C-H", "radicals_formed": "NC(=O)C1[CH]CNC1 + [H]", "enthalpy_of_homolysis_kcal_per_mol": 97.4}
{"bond": "C-N", "radicals_formed": "[NH2] + O=[C]C1CCNC1", "enthalpy_of_homolysis_kcal_per_mol": 100.2}
{"bond": "N-H", "radicals_formed": "[NH]C(=O)C1CCNC1 + [H]", "enthalpy_of_homolysis_kcal_per_mol": 114.0}

### NC(=O)N1CCC(Br)C1

{"bond": "C-Br", "radicals_formed": "NC(=O)N1C[CH]CC1 + [Br]", "enthalpy_of_homolysis_kcal_per_mol": 70.1}
{"bond": "C-H", "radicals_formed": "NC(=O)N1[CH]C(Br)CC1 + [H]", "enthalpy_of_homolysis_kcal_per_mol": 87.0}
{"bond": "C-N", "radicals_formed": "N[C]=O + BrC1CC[N]C1", "enthalpy_of_homolysis_kcal_per_mol": 88.6}
{"bond": "C-H", "radicals_formed": "NC(=O)N1[CH]CC(Br)C1 + [H]", "enthalpy_of_homolysis_kcal_per_mol": 91.8}
{"bond": "C-H", "radicals_formed": "NC(=O)N1C[CH]C(Br)C1 + [H]", "enthalpy_of_homolysis_kcal_per_mol": 96.6}
{"bond": "C-N", "radicals_formed": "[NH2] + O=[C]N1CCC(Br)C1", "enthalpy_of_homolysis_kcal_per_mol": 97.1}
{"bond": "C-H", "radicals_formed": "NC(=O)N1CC[C](Br)C1 + [H]", "enthalpy_of_homolysis_kcal_per_mol": 98.2}
{"bond": "N-H", "radicals_formed": "[NH]C(=O)N1CCC(Br)C1 + [H]", "enthalpy_of_homolysis_kcal_per_mol": 107.8}

### NC(=O)N1CCC(C(=O)O)C1

{"bond": "C-N", "radicals_formed": "N[C]=O + O=C(O)C1CC[N]C1", "enthalpy_of_homolysis_kcal_per_mol": 88.7}
{"bond": "C-C", "radicals_formed": "NC(=O)N1C[CH]CC1 + O=[C]O", "enthalpy_of_homolysis_kcal_per_mol": 91.1}
{"bond": "C-H", "radicals_formed": "NC(=O)N1[CH]C(C(=O)O)CC1 + [H]", "enthalpy_of_homolysis_kcal_per_mol": 91.5}
{"bond": "C-H", "radicals_formed": "NC(=O)N1CC[C](C(=O)O)C1 + [H]", "enthalpy_of_homolysis_kcal_per_mol": 91.6}
{"bond": "C-H", "radicals_formed": "NC(=O)N1[CH]CC(C(=O)O)C1 + [H]", "enthalpy_of_homolysis_kcal_per_mol": 91.9}
{"bond": "C-N", "radicals_formed": "[NH2] + O=[C]N1CCC(C(=O)O)C1", "enthalpy_of_homolysis_kcal_per_mol": 97.1}
{"bond": "C-H", "radicals_formed": "NC(=O)N1C[CH]C(C(=O)O)C1 + [H]", "enthalpy_of_homolysis_kcal_per_mol": 100.1}
{"bond": "N-H", "radicals_formed": "[NH]C(=O)N1CCC(C(=O)O)C1 + [H]", "enthalpy_of_homolysis_kcal_per_mol": 108.0}
{"bond": "C-O", "radicals_formed": "NC(=O)N1CCC([C]=O)C1 + [OH]", "enthalpy_of_homolysis_kcal_per_mol": 109.6}
{"bond": "O-H", "radicals_formed": "NC(=O)N1CCC(C([O])=O)C1 + [H]", "enthalpy_of_homolysis_kcal_per_mol": 110.0}

### NC(=O)N1CCC(C2CC2)C1

{"bond": "C-N", "radicals_formed": "N[C]=O + C1CC(C2CC2)C[N]1", "enthalpy_of_homolysis_kcal_per_mol": 89.3}
{"bond": "C-H", "radicals_formed": "NC(=O)N1[CH]C(C2CC2)CC1 + [H]", "enthalpy_of_homolysis_kcal_per_mol": 91.0}
{"bond": "C-H", "radicals_formed": "NC(=O)N1[CH]CC(C2CC2)C1 + [H]", "enthalpy_of_homolysis_kcal_per_mol": 91.1}
{"bond": "C-H", "radicals_formed": "NC(=O)N1CC[C](C2CC2)C1 + [H]", "enthalpy_of_homolysis_kcal_per_mol": 95.7}
{"bond": "C-N", "radicals_formed": "[NH2] + O=[C]N1CCC(C2CC2)C1", "enthalpy_of_homolysis_kcal_per_mol": 96.3}
{"bond": "C-C", "radicals_formed": "NC(=O)N1C[CH]CC1 + [CH]1CC1", "enthalpy_of_homolysis_kcal_per_mol": 97.9}
{"bond": "C-H", "radicals_formed": "NC(=O)N1C[CH]C(C2CC2)C1 + [H]", "enthalpy_of_homolysis_kcal_per_mol": 99.3}
{"bond": "C-H", "radicals_formed": "NC(=O)N1CCC([C]2CC2)C1 + [H]", "enthalpy_of_homolysis_kcal_per_mol": 106.2}
{"bond": "N-H", "radicals_formed": "[NH]C(=O)N1CCC(C2CC2)C1 + [H]", "enthalpy_of_homolysis_kcal_per_mol": 107.4}
{"bond": "C-H", "radicals_formed": "NC(=O)N1CCC(C2[CH]C2)C1 + [H]", "enthalpy_of_homolysis_kcal_per_mol": 109.0}

### NC(=O)N1CCC(CO)C1

{"bond": "C-C", "radicals_formed": "NC(=O)N1C[CH]CC1 + [CH2]O", "enthalpy_of_homolysis_kcal_per_mol": 85.7}
{"bond": "C-N", "radicals_formed": "N[C]=O + OCC1CC[N]C1", "enthalpy_of_homolysis_kcal_per_mol": 89.3}
{"bond": "C-H", "radicals_formed": "NC(=O)N1[CH]C(CO)CC1 + [H]", "enthalpy_of_homolysis_kcal_per_mol": 91.3}
{"bond": "C-H", "radicals_formed": "NC(=O)N1[CH]CC(CO)C1 + [H]", "enthalpy_of_homolysis_kcal_per_mol": 91.3}
{"bond": "C-O", "radicals_formed": "[CH2]C1CCN(C(N)=O)C1 + [OH]", "enthalpy_of_homolysis_kcal_per_mol": 94.2}
{"bond": "C-H", "radicals_formed": "NC(=O)N1CCC([CH]O)C1 + [H]", "enthalpy_of_homolysis_kcal_per_mol": 95.0}
{"bond": "C-N", "radicals_formed": "[NH2] + O=[C]N1CCC(CO)C1", "enthalpy_of_homolysis_kcal_per_mol": 96.5}
{"bond": "C-H", "radicals_formed": "NC(=O)N1CC[C](CO)C1 + [H]", "enthalpy_of_homolysis_kcal_per_mol": 97.8}
{"bond": "C-H", "radicals_formed": "NC(=O)N1C[CH]C(CO)C1 + [H]", "enthalpy_of_homolysis_kcal_per_mol": 99.3}
{"bond": "O-H", "radicals_formed": "NC(=O)N1CCC(C[O])C1 + [H]", "enthalpy_of_homolysis_kcal_per_mol": 105.2}
{"bond": "N-H", "radicals_formed": "[NH]C(=O)N1CCC(CO)C1 + [H]", "enthalpy_of_homolysis_kcal_per_mol": 107.6}

### NC(=O)N1CCC(Cl)C1

{"bond": "C-Cl", "radicals_formed": "NC(=O)N1C[CH]CC1 + [Cl]", "enthalpy_of_homolysis_kcal_per_mol": 84.1}
{"bond": "C-N", "radicals_formed": "N[C]=O + ClC1CC[N]C1", "enthalpy_of_homolysis_kcal_per_mol": 88.6}
{"bond": "C-H", "radicals_formed": "NC(=O)N1[CH]C(Cl)CC1 + [H]", "enthalpy_of_homolysis_kcal_per_mol": 88.9}
{"bond": "C-H", "radicals_formed": "NC(=O)N1[CH]CC(Cl)C1 + [H]", "enthalpy_of_homolysis_kcal_per_mol": 91.8}
{"bond": "C-N", "radicals_formed": "[NH2] + O=[C]N1CCC(Cl)C1", "enthalpy_of_homolysis_kcal_per_mol": 97.0}
{"bond": "C-H", "radicals_formed": "NC(=O)N1CC[C](Cl)C1 + [H]", "enthalpy_of_homolysis_kcal_per_mol": 97.3}
{"bond": "C-H", "radicals_formed": "NC(=O)N1C[CH]C(Cl)C1 + [H]", "enthalpy_of_homolysis_kcal_per_mol": 98.5}
{"bond": "N-H", "radicals_formed": "[NH]C(=O)N1CCC(Cl)C1 + [H]", "enthalpy_of_homolysis_kcal_per_mol": 107.8}